Proton affinities of FC(F)C1CCCCC2SCNC21 (calculated, isolated molecules, 298.15 K, from a machine-learned potential, ±0.02 eV):

{"ion_formed": "FC(F)C1CCCCC2SC[NH2+]C21", "atom": "N", "proton_affinity_ev": 9.616}
{"ion_formed": "FC(F)C1CCCCC2[SH+]CNC21", "atom": "S", "proton_affinity_ev": 8.848}